Vibrations, calculated (gas phase, harmonic):

O/N=C/c1ncnc(B(O)OCNc2ccccc2)n1, C11H12BN5O3

Frequencies (harmonic, cm-1): 14, 19, 39, 50, 71, 80, 98, 130, 150, 160, 191, 239, 275, 281, 299, 360, 398, 401, 414, 416, 471, 486, 493, 508, 551, 595, 607, 626, 680, 699, 703, 708, 740, 764, 768, 810, 835, 851, 898, 925, 956, 976, 986, 994, 1006, 1010, 1012, 1014, 1048, 1072, 1096, 1110, 1144, 1171, 1180, 1204, 1217, 1251, 1283, 1293, 1316, 1325, 1346, 1369, 1396, 1411, 1464, 1478, 1482, 1505, 1530, 1533, 1550, 1556, 1606, 1640, 1658, 1676, 3090, 3148, 3163, 3171, 3184, 3189, 3193, 3207, 3213, 3612, 3769, 3831
Zero-point energy: 637 kJ/mol
Entropy at 298.15 K (vibrations below 60 cm^-1 counted as 60): 574.0 J/(mol K)
Rotational constants (GHz): 0.469, 0.176, 0.145

C/C(=C/C(C)C)C(C)(C)C, C10H20

Frequencies (harmonic, cm-1): 24, 90, 123, 150, 194, 224, 234, 239, 252, 265, 277, 310, 338, 359, 393, 394, 416, 447, 486, 558, 597, 681, 862, 869, 875, 933, 947, 948, 959, 960, 978, 1036, 1040, 1066, 1074, 1112, 1141, 1198, 1206, 1245, 1250, 1278, 1341, 1355, 1397, 1398, 1401, 1404, 1416, 1420, 1434, 1482, 1487, 1490, 1492, 1495, 1498, 1505, 1507, 1508, 1515, 1520, 1530, 1700, 3024, 3027, 3029, 3030, 3032, 3039, 3086, 3091, 3094, 3097, 3097, 3099, 3109, 3110, 3111, 3116, 3122, 3124, 3136, 3142
Zero-point energy: 730 kJ/mol
Entropy at 298.15 K (vibrations below 60 cm^-1 counted as 60): 454.9 J/(mol K)
Rotational constants (GHz): 1.864, 0.822, 0.762

C/C(=C\C(C)C)C(C)(C)C, C10H20

Frequencies (harmonic, cm-1): 20, 61, 102, 109, 178, 211, 236, 262, 264, 269, 281, 306, 334, 369, 375, 394, 421, 473, 491, 532, 554, 731, 841, 876, 881, 930, 943, 953, 959, 966, 976, 1009, 1037, 1062, 1064, 1112, 1142, 1200, 1207, 1242, 1255, 1302, 1338, 1351, 1384, 1396, 1398, 1405, 1415, 1420, 1428, 1483, 1490, 1492, 1494, 1497, 1500, 1503, 1508, 1514, 1515, 1516, 1529, 1708, 3024, 3028, 3028, 3028, 3033, 3039, 3058, 3097, 3100, 3101, 3104, 3105, 3108, 3109, 3112, 3113, 3115, 3118, 3138, 3154
Zero-point energy: 729 kJ/mol
Entropy at 298.15 K (vibrations below 60 cm^-1 counted as 60): 462.8 J/(mol K)
Rotational constants (GHz): 2.114, 0.705, 0.670

CN[C@H]1CCS[C@H]2[C@@H](CCCCC[C@@H]2OC(F)(F)F)S1, C13H22F3NOS2

Frequencies (harmonic, cm-1): 29, 49, 52, 57, 74, 89, 113, 137, 156, 182, 195, 209, 213, 228, 245, 255, 271, 282, 301, 343, 363, 396, 398, 447, 450, 457, 466, 490, 498, 515, 559, 631, 634, 647, 681, 688, 723, 736, 761, 775, 824, 843, 861, 872, 893, 925, 949, 983, 996, 1000, 1026, 1034, 1052, 1073, 1086, 1100, 1112, 1133, 1140, 1150, 1153, 1156, 1160, 1190, 1192, 1211, 1235, 1245, 1254, 1269, 1279, 1287, 1294, 1310, 1321, 1328, 1329, 1341, 1356, 1364, 1372, 1388, 1395, 1400, 1401, 1412, 1447, 1460, 1469, 1472, 1490, 1492, 1494, 1494, 1503, 1508, 1520, 1530, 3015, 3025, 3027, 3027, 3028, 3031, 3035, 3042, 3048, 3063, 3065, 3074, 3077, 3079, 3082, 3085, 3086, 3092, 3103, 3116, 3127, 3533
Zero-point energy: 922 kJ/mol
Entropy at 298.15 K (vibrations below 60 cm^-1 counted as 60): 611.0 J/(mol K)
Rotational constants (GHz): 0.392, 0.215, 0.160

CN[C@H]1CCS[C@@H]2[C@H](OC(F)(F)F)CCCCC[C@@H]2S1, C13H22F3NOS2

Frequencies (harmonic, cm-1): 30, 41, 51, 76, 92, 111, 116, 137, 164, 176, 196, 207, 219, 233, 244, 248, 274, 287, 294, 312, 354, 378, 402, 437, 449, 456, 495, 509, 528, 561, 598, 632, 649, 668, 682, 709, 724, 728, 746, 755, 816, 835, 845, 895, 908, 925, 957, 989, 990, 1004, 1012, 1014, 1034, 1068, 1094, 1103, 1122, 1136, 1146, 1155, 1169, 1181, 1184, 1196, 1199, 1220, 1226, 1253, 1260, 1269, 1275, 1302, 1305, 1312, 1316, 1318, 1326, 1348, 1352, 1355, 1384, 1388, 1390, 1394, 1405, 1410, 1434, 1454, 1460, 1482, 1486, 1490, 1492, 1493, 1503, 1511, 1512, 1527, 2973, 2999, 3016, 3024, 3029, 3035, 3037, 3044, 3050, 3062, 3063, 3069, 3070, 3076, 3078, 3085, 3088, 3096, 3119, 3120, 3131, 3529
Zero-point energy: 923 kJ/mol
Entropy at 298.15 K (vibrations below 60 cm^-1 counted as 60): 604.0 J/(mol K)
Rotational constants (GHz): 0.447, 0.200, 0.162

Cl[C@@H]1[C@H]2[C@H](Cc3ccccc3)[C@@H]12, C11H11Cl

Frequencies (harmonic, cm-1): 44, 53, 84, 139, 194, 250, 328, 368, 381, 414, 454, 503, 602, 629, 639, 714, 762, 792, 836, 838, 862, 864, 889, 934, 948, 989, 1006, 1018, 1035, 1052, 1056, 1089, 1100, 1108, 1124, 1157, 1173, 1199, 1228, 1235, 1249, 1293, 1333, 1336, 1359, 1364, 1438, 1488, 1496, 1534, 1633, 1655, 3042, 3070, 3086, 3130, 3168, 3168, 3186, 3195, 3208, 3262, 3270
Zero-point energy: 491 kJ/mol
Entropy at 298.15 K (vibrations below 60 cm^-1 counted as 60): 428.1 J/(mol K)
Rotational constants (GHz): 1.469, 0.459, 0.411